# Conformers, computed (gas phase, atoms numbered as in the SMILES, hydrogens last, ±0.1 kcal/mol)

## O=C(N[C@@H]1C[C@H]2NCNC[C@@H]2N1)c1cccnc1N/C=N\O

conformer: shape | relative energy (kcal/mol)
1: O1-C2-N3-C4 -2°; C2-N3-C4-C5 60°; O1-C2-C13-C14 -157°; N17-C18-N19-C20 -4°; C18-N19-C20-N21 179°; C5 on C6 equatorial; N12 on C11 equatorial; hydrogen bond N19-H···O1 1.90 Å | 0.00
2: O1-C2-N3-C4 -6°; C2-N3-C4-C5 180°; O1-C2-C13-C14 -157°; N17-C18-N19-C20 -3°; C18-N19-C20-N21 178°; C5 on C6 equatorial; N12 on C11 equatorial; hydrogen bond N19-H···O1 1.90 Å | 2.29
3: O1-C2-N3-C4 158°; C2-N3-C4-C5 -129°; O1-C2-C13-C14 147°; N17-C18-N19-C20 4°; C18-N19-C20-N21 -177°; C5 on C6 equatorial; N12 on C11 equatorial; hydrogen bond N19-H···O1 1.94 Å | 2.66
4: O1-C2-N3-C4 2°; C2-N3-C4-C5 58°; O1-C2-C13-C14 31°; N17-C18-N19-C20 -131°; C18-N19-C20-N21 168°; C5 on C6 equatorial; N12 on C11 equatorial | 4.92
5: O1-C2-N3-C4 8°; C2-N3-C4-C5 -144°; O1-C2-C13-C14 159°; N17-C18-N19-C20 2°; C18-N19-C20-N21 -177°; hydrogen bond N19-H···O1 1.89 Å | 5.21

## CSc1cccc2ccc(CO)cc12

1: C1-S2-C3-C4 105°; C9-C10-C11-O12 55°; C10-C11-O12-H25 57° | 0.00
2: C1-S2-C3-C4 -105°; C9-C10-C11-O12 53°; C10-C11-O12-H25 57° | 0.12
3: C1-S2-C3-C4 109°; C9-C10-C11-O12 -171°; C10-C11-O12-H25 -173° | 1.07
4: C1-S2-C3-C4 106°; C9-C10-C11-O12 -49°; C10-C11-O12-H25 172° | 1.17